## Reaction energies, computed (gas phase, 298.15 K, ±4 kJ/mol)

reaction: type; ΔH (kJ/mol); ΔG (kJ/mol); log10 K
- O=[N+]([O-])C1Cc2nocc2CC1C(F)(F)F + 3 hydrogen ([H][H]) ⇌ NC1Cc2nocc2CC1C(F)(F)F + 2 water (O): reduction of the nitro group with hydrogen; -452; -438; 76.8
- O=[N+]([O-])C1Cc2nocc2CC1C(F)(F)F + chlorine (ClCl) ⇌ O=[N+]([O-])C1Cc2nocc2CC1(Cl)C(F)(F)F + hydrogen chloride (Cl): chlorination of a saturated carbon; -100; -96; 16.8